## Calculated proton affinities (gas phase, 298.15 K, ±0.6 kcal/mol)

### CSCC(=O)Nc1cccc(Br)c1

| ion formed | atom | proton affinity (kcal/mol) |
| --- | --- | --- |
| CSCC(=[OH+])Nc1cccc(Br)c1 | O | 212.0 |

### CSCC(=O)Nc1cccc(C#N)c1

| ion formed | atom | proton affinity (kcal/mol) |
| --- | --- | --- |
| CSCC(=[OH+])Nc1cccc(C#N)c1 | O | 206.9 |
| CSCC(=O)Nc1cccc(C#[NH+])c1 | N | 198.3 |

### CSCC(=O)Nc1cccc(C(=O)O)c1

| ion formed | atom | proton affinity (kcal/mol) |
| --- | --- | --- |
| CSCC(=[OH+])Nc1cccc(C(=O)O)c1 | O | 211.8 |
| CSCC(=O)Nc1cccc(C(O)=[OH+])c1 | O | 202.7 |
| C[SH+]CC(=O)Nc1cccc(C(=O)O)c1 | S | 198.5 |

### CSCC(=O)Nc1cccc(C(C)=O)c1

| ion formed | atom | proton affinity (kcal/mol) |
| --- | --- | --- |
| CSCC(=[OH+])Nc1cccc(C(C)=O)c1 | O | 212.7 |
| CSCC(=O)Nc1cccc(C(C)=[OH+])c1 | O | 209.0 |
| C[SH+]CC(=O)Nc1cccc(C(C)=O)c1 | S | 197.0 |

### CSCC(=O)Nc1cccc(C(F)(F)F)c1

| ion formed | atom | proton affinity (kcal/mol) |
| --- | --- | --- |
| CSCC(=[OH+])Nc1cccc(C(F)(F)F)c1 | O | 209.1 |

### CSCC(=O)Nc1cccc(Cl)c1

| ion formed | atom | proton affinity (kcal/mol) |
| --- | --- | --- |
| CSCC(=[OH+])Nc1cccc(Cl)c1 | O | 211.2 |

### CSCC(=O)Nc1cccc(F)c1

| ion formed | atom | proton affinity (kcal/mol) |
| --- | --- | --- |
| CSCC(=[OH+])Nc1cccc(F)c1 | O | 211.0 |
| C[SH+]CC(=O)Nc1cccc(F)c1 | S | 198.1 |

### CSCC(=O)Nc1cccc(N)c1

| ion formed | atom | proton affinity (kcal/mol) |
| --- | --- | --- |
| CSCC(=[OH+])Nc1cccc(N)c1 | O | 216.3 |
| CSCC(=O)Nc1cccc([NH3+])c1 | N | 214.3 |